Computed geometry and vibrations (gas phase, Å, at the energy minimum):

CN(C)c1cc(-c2ccncc2)[nH]n1, C10H12N4:

Frequencies (harmonic, cm-1): 35, 49, 84, 95, 160, 197, 209, 243, 276, 289, 378, 383, 405, 412, 462, 530, 554, 624, 673, 685, 710, 712, 750, 779, 839, 879, 946, 979, 988, 1003, 1008, 1015, 1083, 1090, 1104, 1109, 1128, 1172, 1183, 1204, 1244, 1249, 1277, 1308, 1324, 1359, 1431, 1444, 1448, 1466, 1490, 1494, 1503, 1508, 1514, 1524, 1577, 1599, 1619, 1661, 2978, 2989, 3095, 3099, 3138, 3156, 3173, 3176, 3193, 3204, 3275, 3688
Zero-point energy: 5.804 eV
Entropy at 298.15 K (vibrations below 60 cm^-1 counted as 60): 463.6 J/(mol K)
Rotational constants (GHz): 2.311, 0.319, 0.287

26
C10H12N4
H 1.2237 1.1408 0.0972
H 1.9724 2.0119 -1.8378
N -0.9144 -1.2325 -0.3585
H 0.8037 0.4610 -4.8228
H 0.0393 -0.9300 -4.0343
H -2.5564 -1.4914 4.3827
N -0.6108 -0.9862 -1.6524
H -2.4011 -1.3630 1.9285
H -0.7931 0.6285 -4.0561
H 1.5397 0.2734 2.4280
C -0.2303 -0.4539 0.5080
H -1.5206 -2.0009 -0.1438
C -1.6591 -1.1031 3.9184
C 0.1880 0.1438 -3.9840
C 0.5681 0.3692 -0.2616
C 0.4100 -0.2058 4.1875
H 1.1833 0.1217 4.8701
C 0.2951 -0.0099 -1.5992
C 1.3082 1.8655 -2.6859
C -0.3998 -0.5400 1.9545
H 0.4667 2.5644 -2.5969
H 1.8638 2.1033 -3.5903
N 0.8783 0.4837 -2.7538
C 0.6084 -0.1118 2.8178
C -1.5640 -1.0443 2.5343
N -0.6989 -0.6945 4.7507

N#CCCO[SiH2]CF, C4H8FNOSi:

Frequencies (harmonic, cm-1): 35, 65, 101, 115, 153, 205, 228, 313, 356, 372, 570, 583, 673, 727, 765, 818, 842, 925, 944, 966, 1020, 1026, 1096, 1161, 1250, 1256, 1296, 1331, 1372, 1433, 1469, 1473, 1528, 2249, 2286, 2301, 3045, 3046, 3070, 3098, 3110, 3125
Zero-point energy: 3.211 eV
Entropy at 298.15 K (vibrations below 60 cm^-1 counted as 60): 411.2 J/(mol K)
Rotational constants (GHz): 2.109, 1.311, 1.022

16
C4H8FNOSi
H 0.5676 -1.2559 -2.6050
C -0.8657 1.9223 0.3668
H 0.5158 2.2246 1.9069
C 0.5056 1.8828 0.8724
H 0.4910 -0.2093 1.3851
O 1.1081 0.0832 -0.5798
H 2.1043 0.4909 1.1617
C -1.3184 -1.5279 -0.6170
N -1.9435 1.9150 -0.0502
H 1.2280 -2.4774 -0.6079
F -1.3638 -1.6923 0.7812
Si 0.4765 -1.3230 -1.1392
H 1.1124 2.5651 0.2791
C 1.0840 0.4768 0.7782
H -1.7705 -2.4137 -1.0675
H -1.9314 -0.6613 -0.8649

CO[C@H](O)C[C@@H]1NCS[C@@H]1C(C)C, C9H19NO2S:

Frequencies (harmonic, cm-1): 43, 56, 91, 104, 112, 129, 164, 178, 212, 232, 236, 246, 305, 315, 328, 354, 378, 405, 452, 485, 529, 560, 603, 666, 724, 746, 838, 863, 898, 922, 940, 966, 979, 986, 995, 1036, 1050, 1092, 1111, 1126, 1152, 1164, 1174, 1187, 1196, 1201, 1207, 1220, 1244, 1259, 1299, 1312, 1332, 1355, 1360, 1386, 1398, 1406, 1411, 1424, 1439, 1473, 1479, 1487, 1494, 1500, 1500, 1512, 1518, 1523, 1528, 2983, 3009, 3018, 3028, 3029, 3032, 3039, 3046, 3054, 3096, 3100, 3101, 3106, 3109, 3114, 3116, 3153, 3525, 3800
Zero-point energy: 7.690 eV
Entropy at 298.15 K (vibrations below 60 cm^-1 counted as 60): 509.2 J/(mol K)
Rotational constants (GHz): 1.038, 0.425, 0.337

32
C9H19NO2S
H 0.2359 3.2531 -2.0072
H -2.7350 -3.4117 -1.3708
H 0.7286 -0.4567 -1.2502
H 3.0322 0.6146 3.1996
C 1.3910 0.4894 1.7962
H -0.8321 -0.5337 -3.0857
H 0.6197 1.5791 -2.4572
H 2.0670 2.0878 3.0877
H -0.3189 -0.7551 2.3557
C 2.4926 1.2644 2.5109
S 1.6862 2.1881 -0.3937
H 1.8599 -0.2970 1.1999
O -0.8714 -2.5409 -1.6142
N -0.8578 1.8333 -0.9159
C -1.2650 -1.2291 -1.3420
H -0.0413 0.6301 3.4110
H 3.2120 1.6817 1.8069
H 1.0137 -0.7787 3.5071
H -1.5179 -4.3338 -2.2801
C -0.5173 0.7776 0.0365
H -2.3315 -2.9462 -3.0384
O -1.6167 -0.5442 -2.5283
C 0.6088 1.4062 0.8626
H 0.1678 -1.2634 0.2000
H -2.1884 -1.2281 -0.7508
H -1.3862 0.6272 0.6833
C 0.3472 2.2404 -1.6272
C -1.9301 -3.3449 -2.1075
C 0.4536 -0.1439 2.8211
H 0.1663 2.2090 1.4567
C -0.1314 -0.5688 -0.5842
H -1.5415 1.4941 -1.5818

C#CC[C@H](C=C)C[C@@H](C=C)C(N)=O, C11H15NO:

Frequencies (harmonic, cm-1): 22, 35, 54, 77, 83, 109, 132, 159, 225, 262, 287, 309, 314, 337, 351, 356, 454, 463, 515, 541, 593, 624, 642, 650, 662, 684, 710, 833, 868, 906, 944, 949, 952, 962, 1012, 1028, 1032, 1038, 1060, 1094, 1114, 1145, 1171, 1233, 1240, 1282, 1296, 1315, 1328, 1336, 1349, 1367, 1384, 1412, 1457, 1464, 1480, 1510, 1619, 1687, 1690, 1757, 2172, 3021, 3036, 3042, 3048, 3085, 3105, 3135, 3136, 3144, 3149, 3234, 3236, 3463, 3600, 3739
Zero-point energy: 6.404 eV
Entropy at 298.15 K (vibrations below 60 cm^-1 counted as 60): 508.7 J/(mol K)
Rotational constants (GHz): 0.934, 0.503, 0.453

28
C11H15NO
H 2.7445 -1.0269 1.9431
C 0.5435 0.0153 -0.5139
H -1.4604 -0.7654 -0.4437
C 2.8846 0.9154 1.1876
H 0.9191 -0.5781 -1.3470
H -2.8742 1.6743 -1.6112
C -1.3041 0.4529 -2.1401
C -1.5009 1.2245 0.2721
N -2.3219 1.3200 -2.3689
H -3.0279 0.0742 1.1570
H -2.8582 1.8077 1.7780
C -0.9696 0.1862 -0.6697
H 0.6608 -2.4752 1.9450
C 0.9415 -0.6144 0.8137
C 2.4597 -0.4756 1.0455
H 1.0138 0.9986 -0.5926
H -0.9982 2.1872 0.2596
H 0.0998 -2.5471 -1.0674
H 3.4997 3.0863 1.4085
C 3.2017 2.0728 1.3047
H 2.9876 -0.9374 0.2086
C 0.5748 -2.0681 0.9422
O -0.7063 -0.1027 -3.0423
C 0.2058 -2.8843 -0.0448
H 0.4459 -0.0717 1.6252
H -2.6405 1.4294 -3.3141
H -0.0026 -3.9259 0.1534
C -2.5180 1.0281 1.1116

O=C(c1ccccc1)c1cc(C#Cc2cnc(F)[nH]2)co1, C16H9FN2O2:

Frequencies (harmonic, cm-1): 4, 18, 25, 44, 53, 92, 122, 131, 164, 210, 220, 235, 299, 351, 387, 398, 410, 412, 454, 470, 475, 504, 554, 571, 622, 625, 634, 652, 674, 693, 704, 705, 725, 754, 798, 813, 849, 864, 872, 888, 952, 984, 987, 997, 1014, 1018, 1019, 1050, 1054, 1105, 1134, 1176, 1180, 1194, 1201, 1208, 1233, 1273, 1305, 1326, 1341, 1360, 1375, 1391, 1482, 1517, 1528, 1537, 1582, 1622, 1628, 1648, 1650, 1704, 2294, 3185, 3196, 3205, 3213, 3224, 3277, 3280, 3285, 3675
Zero-point energy: 5.832 eV
Entropy at 298.15 K (vibrations below 60 cm^-1 counted as 60): 560.9 J/(mol K)
Rotational constants (GHz): 1.463, 0.081, 0.078

30
C16H9FN2O2
C -3.5122 -0.1344 0.6323
C -6.0789 0.0735 -0.4286
C 6.1272 -0.7775 -1.0252
H -4.4190 -1.2233 2.2315
C 2.5961 -0.0557 -0.2692
N 7.4171 -0.3486 -0.7828
C -0.9338 -0.1801 0.5085
C 3.8055 -0.0184 -0.3133
C 1.1807 -0.1159 -0.2100
H 0.6529 -0.0016 1.9803
F 8.2271 1.4088 0.4915
C 7.2607 0.6710 -0.0053
O -2.0865 -0.3937 2.4971
H 5.9246 -1.6280 -1.6501
H 5.6471 1.7115 0.8722
C -2.1813 -0.2421 1.2914
C 0.3275 -0.2408 -1.2708
H -5.1657 1.2081 -2.0044
H 0.4956 -0.3165 -2.3293
C -5.0054 0.6632 -1.0851
C -3.7212 0.5543 -0.5635
C -5.8736 -0.6152 0.7642
C 0.3483 -0.0811 0.9525
C -4.5976 -0.7099 1.2979
N 5.9800 0.9628 0.2927
H -7.0743 0.1531 -0.8423
O -0.9531 -0.2817 -0.8556
H -6.7082 -1.0714 1.2771
C 5.2141 0.0125 -0.3753
H -2.8939 1.0170 -1.0785